**Bond strengths, calculated (isolated molecules, 298.15 K, from a machine-learned potential, ±3 kJ/mol)**

CCC(C)COC

bond: radicals formed | bond dissociation enthalpy (kJ/mol)
C-C: [CH3] + [CH2]C(C)COC | 372
C-C: [CH2]C + C[CH]COC | 367
C-C: CC[CH]COC + [CH3] | 373
C-C: C[CH]CC + [CH2]OC | 355
C-O: [CH2]C(C)CC + C[O] | 360
C-O: CCC(C)C[O] + [CH3] | 348
C-H: [CH2]CC(C)COC + [H] | 422
C-H: C[CH]C(C)COC + [H] | 413
C-H: CC[C](C)COC + [H] | 409
C-H: [CH2]C(CC)COC + [H] | 425
C-H: CCC(C)[CH]OC + [H] | 398
C-H: [CH2]OCC(C)CC + [H] | 402

CS(=O)(=O)C1COC(=O)C1c1ccc(C#N)cc1

C-S: [CH3] + N#Cc1ccc(C2C(=O)OCC2[S](=O)=O)cc1 | 310
C-S: C[S](=O)=O + N#Cc1ccc(C2[CH]COC2=O)cc1 | 291
C-C: CS(=O)(=O)C1[CH]C(=O)OC1 + N#Cc1cc[c]cc1 | 407
C-C: CS(=O)(=O)C1COC(=O)C1c1cc[c]cc1 + [C]#N | 556
C-H: [CH2]S(=O)(=O)C1COC(=O)C1c1ccc(C#N)cc1 + [H] | 439
C-H: CS(=O)(=O)[C]1COC(=O)C1c1ccc(C#N)cc1 + [H] | 413
C-H: CS(=O)(=O)C1[CH]OC(=O)C1c1ccc(C#N)cc1 + [H] | 407
C-H: CS(=O)(=O)C1COC(=O)[C]1c1ccc(C#N)cc1 + [H] | 341
C-H: CS(=O)(=O)C1COC(=O)C1c1[c]cc(C#N)cc1 + [H] | 474
C-H: CS(=O)(=O)C1COC(=O)C1c1c[c]c(C#N)cc1 + [H] | 480

c1nnc2c(n1)CC(CCCc1cscn1)CCN2

C-C: [CH]1CCNc2nncnc2C1 + [CH2]CCc1cscn1 | 370
C-C: [CH2]C1CCNc2nncnc2C1 + [CH2]Cc1cscn1 | 377
C-C: [CH2]CC1CCNc2nncnc2C1 + [CH2]c1cscn1 | 329
C-C: [CH2]CCC1CCNc2nncnc2C1 + [c]1cscn1 | 449
C-H: [c]1nnc2c(n1)CC(CCCc1cscn1)CCN2 + [H] | 464
C-H: [CH]1c2ncnnc2NCCC1CCCc1cscn1 + [H] | 370
C-H: c1nnc2c(n1)C[C](CCCc1cscn1)CCN2 + [H] | 405
C-H: [CH](CCc1cscn1)C1CCNc2nncnc2C1 + [H] | 411
C-H: [CH](Cc1cscn1)CC1CCNc2nncnc2C1 + [H] | 412
C-H: [CH](CCC1CCNc2nncnc2C1)c1cscn1 + [H] | 366
C-H: [c]1scnc1CCCC1CCNc2nncnc2C1 + [H] | 496
C-H: [c]1nc(CCCC2CCNc3nncnc3C2)cs1 + [H] | 466
C-H: [CH]1CNc2nncnc2CC1CCCc1cscn1 + [H] | 421
C-H: [CH]1CC(CCCc2cscn2)Cc2ncnnc2N1 + [H] | 376
N-H: c1nnc2c(n1)CC(CCCc1cscn1)CC[N]2 + [H] | 414